Reaction thermochemistry, computed (isolated molecules, 298.15 K, machine-learned potential, ±0.6 kcal/mol)

reaction: type, reaction enthalpy (kcal/mol), Gibbs energy of reaction (kcal/mol)
CS(=O)(=O)C=S + ClCl (chlorine) = O=S(=O)(C=S)CCl + Cl (hydrogen chloride): chlorination of a saturated carbon, -21.3, -20.8
NC(=S)Nc1cccs1 + O[N+](=O)[O-] (nitric acid) = NC(=S)Nc1cc([N+](=O)[O-])cs1 + O (water): nitration of the aromatic ring with nitric acid, -27.2, -25.7
NC(=S)Nc1cccs1 + ClCl (chlorine) = NC(=S)Nc1ccc(Cl)s1 + Cl (hydrogen chloride): chlorination of the aromatic ring, -24.9, -24.4
NC(=S)Nc1cccs1 + ClCl (chlorine) = NC(=S)Nc1cc(Cl)cs1 + Cl (hydrogen chloride): chlorination of the aromatic ring, -26.9, -26.3
NC(=S)Nc1cccs1 + O[N+](=O)[O-] (nitric acid) = NC(=S)Nc1ccc([N+](=O)[O-])s1 + O (water): nitration of the aromatic ring with nitric acid, -25.0, -23.0